# Calculated geometry (gas phase, Å, at the energy minimum)

38
C17H18FNO
C 0.66 0.51 1.11
C 0.67 -3.81 -1.20
H 0.74 -5.68 -0.14
H -0.98 4.27 3.19
H 0.45 -4.67 2.15
C 0.13 2.00 -1.49
C 0.10 -2.42 -1.03
H -1.04 4.45 -3.52
C -0.21 2.54 -0.22
C 0.08 1.89 1.02
H 0.30 -4.23 -2.14
H 0.09 2.02 3.13
C 0.18 -2.65 1.45
H 1.76 -3.73 -1.28
H -0.68 -0.15 -0.28
H -0.78 -4.83 0.02
H 0.54 -2.17 2.35
O 1.59 0.24 1.86
H 1.67 -1.70 0.23
C 0.58 -1.78 0.26
C -0.16 2.68 -2.65
H -1.58 5.40 1.08
N 0.04 -0.43 0.36
C -1.12 4.49 -1.39
H -0.91 -2.70 1.50
F 0.49 -1.62 -2.11
H 0.65 1.06 -1.56
C -1.11 4.43 1.07
C -0.17 2.53 2.21
H 0.11 2.25 -3.60
H -0.99 -2.45 -1.05
H -1.60 5.46 -1.34
C -0.78 3.80 2.24
C 0.30 -4.69 -0.01
H 1.85 -4.00 1.32
C 0.76 -4.06 1.30
C -0.82 3.82 -0.18
C -0.81 3.93 -2.60

Structure: O=C(N[C@H]1CCCC[C@@H]1F)c1cccc2ccccc12

24
C10H11NO2
O 0.14 -2.33 -2.63
H -0.09 2.27 -3.62
C -0.20 -0.33 -1.44
C -0.15 1.72 -2.69
C 0.93 -0.82 1.69
C -0.19 -1.81 -1.42
C -0.10 0.34 -2.66
C 0.50 -0.28 3.07
H 1.81 -0.29 1.31
C -0.32 0.43 -0.26
H -1.37 0.97 2.78
C -0.29 2.39 -1.48
N -0.37 1.77 -0.30
O -0.45 -2.52 -0.48
H 0.13 1.67 2.14
H 0.09 -3.29 -2.51
H -0.35 3.47 -1.45
H -0.00 -0.23 -3.57
C -0.40 0.74 2.35
H -0.08 -1.02 3.61
H -1.17 -0.92 1.16
H 1.28 0.11 3.72
H 1.05 -1.89 1.56
C -0.37 -0.18 1.11

Structure: O=C(O)c1cccnc1C1CCC1

31
C12H17ClSi
C 0.19 -0.19 0.70
H 0.40 2.06 3.05
H -3.47 1.48 1.34
C -0.68 2.11 2.91
H 2.16 -4.53 -1.73
H 2.04 -4.41 0.74
H 0.35 -0.19 1.77
H 2.19 -3.31 -3.84
H -0.79 4.74 0.93
H -1.05 2.96 3.48
Si -1.14 2.29 1.11
H -3.28 2.43 -0.13
H -3.40 3.24 1.43
Cl -0.12 -3.26 -4.21
C 0.82 -1.44 -1.39
C 1.33 -2.57 -2.01
H 1.56 -1.65 -3.94
H -0.61 3.97 -0.64
C 1.41 -2.63 -3.50
C 1.19 -2.45 0.76
C -0.48 0.84 0.15
H -1.12 1.20 3.34
H -0.64 0.82 -0.93
H 0.69 3.87 0.54
C 1.70 -3.58 0.14
C 0.73 -1.36 0.00
C -2.99 2.37 0.92
C -0.39 3.86 0.42
C 1.77 -3.65 -1.24
H 1.13 -2.39 1.84
H 0.49 -0.61 -2.00

Structure: C[Si](C)(C)/C=C/c1cccc(CCl)c1